Bonds broken and formed (calculated, isolated molecules, 298.15 K, bond dissociation enthalpies in kJ/mol, machine-learned potential, ±2 kJ/mol):

C=Cn1nc(C)c(CN)c1O + ClCl (chlorine) → Cl (hydrogen chloride) + C=Cn1nc(C)c(C(N)Cl)c1O
Broken: H-C in C=Cn1nc(C)c(CN)c1O 363.3, Cl-Cl in ClCl (chlorine) 242.0
Formed: H-Cl in Cl (hydrogen chloride) 431.1, C-Cl in C=Cn1nc(C)c(C(N)Cl)c1O 312.0
ΔH = 605.3 - 743.1 = -137.8 kJ/mol